**Bonds broken and formed, calculated (gas phase, 298.15 K, bond dissociation enthalpies in kJ/mol, ±2 kJ/mol)**

C=CC(C)CCCC + O -> CCO + C=CC(C)CC
Broken: C-C in C=CC(C)CCCC 369, O-H in O 496
Formed: C-O in CCO 393, C-H in C=CC(C)CC 424
ΔH = 865 - 817 = 48 kJ/mol